Bond lengths and angles (calculated, isolated molecules, atoms numbered as in the SMILES, hydrogens last)

Br[C@@H]1C=C1[C@H]1CO1:

bond	length (Å)
Br1-C2	1.967
C2-C3	1.468
C3=C4	1.303
C4-C5	1.456
C5-C6	1.468
C6-O7	1.426
C4-C2	1.469
O7-C5	1.424

angle	value (degrees)
Br1-C2-C3	119.5
Br1-C2-C4	118.9
C3-C2-C4	52.7
C2-C3-C4	63.7
C3-C4-C5	151.3
C3-C4-C2	63.6
C5-C4-C2	144.7
C4-C5-C6	119.3
C4-C5-O7	116.3
C6-C5-O7	59.0
C5-C6-O7	58.9
C6-O7-C5	62.0

C#CC1=C[C@@H]1B(O)O:

bond	length (Å)
C1#C2	1.208
C2-C3	1.395
C3=C4	1.295
C4-C5	1.522
C5-B6	1.560
B6-O7	1.360
B6-O8	1.367
C5-C3	1.537

angle	value (degrees)
C1-C2-C3	177.8
C2-C3-C4	152.4
C2-C3-C5	143.3
C4-C3-C5	64.4
C3-C4-C5	65.6
C4-C5-B6	119.7
C4-C5-C3	50.1
B6-C5-C3	118.7
C5-B6-O7	119.3
C5-B6-O8	122.2
O7-B6-O8	118.6

C#CC1=C[C@@H]1C:

bond	length (Å)
C1#C2	1.208
C2-C3	1.397
C3=C4	1.302
C4-C5	1.500
C5-C6	1.509
C5-C3	1.511

angle	value (degrees)
C1-C2-C3	177.8
C2-C3-C4	151.1
C2-C3-C5	145.0
C4-C3-C5	63.9
C3-C4-C5	64.8
C4-C5-C6	121.6
C4-C5-C3	51.2
C6-C5-C3	121.0

C#CC1=C[C@@H]1C#N:

bond	length (Å)
C1#C2	1.207
C2-C3	1.395
C3=C4	1.296
C4-C5	1.503
C5-C6	1.451
C6#N7	1.157
C5-C3	1.514

angle	value (degrees)
C1-C2-C3	177.8
C2-C3-C4	153.3
C2-C3-C5	142.6
C4-C3-C5	64.1
C3-C4-C5	65.0
C4-C5-C6	119.7
C4-C5-C3	50.9
C6-C5-C3	119.3
C5-C6-N7	179.8

C#CC1=C[C@@H]1[C@@H]1CO1:

bond	length (Å)
C1#C2	1.208
C2-C3	1.397
C3=C4	1.301
C4-C5	1.500
C5-C6	1.488
C6-C7	1.461
C7-O8	1.431
C5-C3	1.511
O8-C6	1.432

angle	value (degrees)
C1-C2-C3	178.0
C2-C3-C4	151.5
C2-C3-C5	144.5
C4-C3-C5	63.9
C3-C4-C5	64.9
C4-C5-C6	120.5
C4-C5-C3	51.2
C6-C5-C3	119.7
C5-C6-C7	121.2
C5-C6-O8	115.9
C7-C6-O8	59.3
C6-C7-O8	59.3
C7-O8-C6	61.4

C#CC1=C[C@@H]1CC(C)=O:

bond	length (Å)
C1#C2	1.209
C2-C3	1.396
C3=C4	1.301
C4-C5	1.497
C5-C6	1.519
C6-C7	1.515
C7-C8	1.506
C7=O9	1.212
C5-C3	1.513

angle	value (degrees)
C1-C2-C3	177.5
C2-C3-C4	151.2
C2-C3-C5	145.0
C4-C3-C5	63.8
C3-C4-C5	65.0
C4-C5-C6	121.5
C4-C5-C3	51.2
C6-C5-C3	121.3
C5-C6-C7	109.6
C6-C7-C8	116.8
C6-C7-O9	121.0
C8-C7-O9	122.1